## Vibrations (computed, isolated molecules, harmonic)

### C=C[C@@H](N/C=C\F)c1ccc(N)cc1, C11H13FN2

Harmonic vibrations (cm^-1): 29, 46, 59, 67, 107, 148, 168, 201, 242, 280, 343, 352, 388, 415, 423, 433, 524, 537, 589, 627, 649, 667, 692, 715, 739, 802, 820, 832, 843, 860, 899, 944, 952, 970, 981, 1013, 1021, 1033, 1090, 1113, 1142, 1160, 1188, 1196, 1235, 1265, 1302, 1306, 1312, 1324, 1353, 1371, 1388, 1459, 1473, 1490, 1558, 1635, 1657, 1675, 1692, 1738, 2977, 3143, 3160, 3167, 3171, 3183, 3193, 3213, 3237, 3262, 3564, 3567, 3669
Zero-point energy: 138.7 kcal/mol
Entropy at 298.15 K (vibrations below 60 cm^-1 counted as 60): 491.7 J/(mol K)
Rotational constants (GHz): 1.046, 0.368, 0.302

### COC[C@@H]1CC[C@@H](c2cccs2)C1=O, C11H14O2S

Harmonic vibrations (cm^-1): 6, 26, 59, 104, 106, 126, 173, 225, 234, 258, 285, 323, 356, 390, 480, 519, 542, 575, 607, 630, 694, 706, 746, 770, 793, 853, 872, 881, 914, 922, 955, 977, 996, 1028, 1062, 1079, 1097, 1127, 1156, 1165, 1177, 1184, 1195, 1201, 1237, 1254, 1270, 1293, 1304, 1313, 1334, 1356, 1377, 1391, 1418, 1480, 1480, 1500, 1502, 1509, 1512, 1524, 1574, 1802, 2985, 2988, 2998, 3031, 3032, 3041, 3056, 3066, 3110, 3122, 3143, 3218, 3240, 3254
Zero-point energy: 144.8 kcal/mol
Entropy at 298.15 K (vibrations below 60 cm^-1 counted as 60): 487.6 J/(mol K)
Rotational constants (GHz): 1.555, 0.314, 0.280

### C[C@@H](N=[N+]=[N-])S(C)(=O)=O, C3H7N3O2S

Harmonic vibrations (cm^-1): 62, 70, 169, 176, 194, 219, 247, 293, 323, 370, 435, 505, 532, 567, 669, 728, 781, 876, 969, 972, 1018, 1080, 1138, 1179, 1265, 1297, 1348, 1351, 1377, 1414, 1458, 1465, 1497, 1508, 2185, 3055, 3066, 3110, 3140, 3152, 3171, 3185
Zero-point energy: 73.8 kcal/mol
Entropy at 298.15 K (vibrations below 60 cm^-1 counted as 60): 407.4 J/(mol K)
Rotational constants (GHz): 2.398, 1.152, 1.025

### CCC1=NNCC1, C5H10N2

Harmonic vibrations (cm^-1): 79, 168, 204, 232, 316, 411, 500, 614, 681, 785, 797, 864, 923, 967, 1001, 1030, 1045, 1064, 1100, 1129, 1184, 1195, 1264, 1296, 1326, 1356, 1408, 1423, 1446, 1481, 1485, 1500, 1512, 1517, 1676, 3002, 3018, 3034, 3047, 3052, 3115, 3124, 3129, 3135, 3565
Zero-point energy: 94.6 kcal/mol
Entropy at 298.15 K (vibrations below 60 cm^-1 counted as 60): 345.5 J/(mol K)
Rotational constants (GHz): 6.305, 1.849, 1.501

### C#C/C=C\CO[C@@H](C=C)P(C)C, C10H15OP

Harmonic vibrations (cm^-1): 25, 31, 65, 73, 107, 137, 170, 180, 190, 198, 213, 249, 262, 313, 326, 362, 375, 404, 549, 594, 632, 642, 651, 662, 691, 731, 771, 783, 837, 890, 908, 919, 931, 938, 973, 979, 990, 1008, 1022, 1068, 1110, 1137, 1221, 1247, 1305, 1309, 1313, 1323, 1364, 1380, 1432, 1441, 1462, 1472, 1474, 1484, 1506, 1667, 1684, 2158, 2987, 3032, 3037, 3045, 3101, 3122, 3126, 3128, 3134, 3150, 3163, 3167, 3185, 3246, 3461
Zero-point energy: 139.3 kcal/mol
Entropy at 298.15 K (vibrations below 60 cm^-1 counted as 60): 510.8 J/(mol K)
Rotational constants (GHz): 1.171, 0.527, 0.451

### NC(=O)[C@@H]1C=CCC[C@@H]1c1ccc(F)cc1, C13H14FNO

Harmonic vibrations (cm^-1): 32, 52, 58, 79, 124, 154, 194, 232, 254, 278, 356, 376, 392, 413, 423, 427, 464, 529, 538, 545, 585, 636, 645, 709, 722, 736, 769, 807, 830, 832, 854, 878, 890, 938, 957, 979, 984, 996, 1016, 1034, 1060, 1081, 1105, 1110, 1122, 1174, 1182, 1207, 1238, 1255, 1265, 1280, 1304, 1318, 1325, 1332, 1350, 1378, 1405, 1416, 1425, 1451, 1482, 1498, 1552, 1630, 1641, 1658, 1706, 1762, 3013, 3013, 3028, 3050, 3068, 3107, 3155, 3170, 3176, 3198, 3213, 3215, 3589, 3723
Zero-point energy: 154.6 kcal/mol
Entropy at 298.15 K (vibrations below 60 cm^-1 counted as 60): 493.4 J/(mol K)
Rotational constants (GHz): 1.084, 0.332, 0.302